## Bonds broken and formed (computed, isolated molecules, 298.15 K, bond dissociation enthalpies in kJ/mol, ±2 kJ/mol)

CS(=O)(=O)c1cnc(Br)nc1 + chloromethane (CCl) → methane (C) + O=S(=O)(CCl)c1cnc(Br)nc1
Broken: H-C in CS(=O)(=O)c1cnc(Br)nc1 437.0, C-Cl in chloromethane (CCl) 349.7
Formed: H-C in methane (C) 438.0, C-Cl in O=S(=O)(CCl)c1cnc(Br)nc1 343.2
ΔH = 786.7 - 781.2 = 5.5 kJ/mol